Calculated geometry (gas phase, Å, at the energy minimum):

**NC(=O)[C@H]1C(=O)OC[C@H]1C=O, C6H7NO4**

Rotational constants (GHz): 1.656, 1.077, 0.725

18
C6H7NO4
H -1.4900 0.4486 -1.4820
C 0.5943 -0.0080 -1.7379
C -0.7175 -0.1348 -0.9714
C -0.4015 0.5685 0.3421
O 0.0178 -1.5800 1.3227
H -1.2305 1.1405 0.7543
H 1.0415 -0.3117 3.2294
C -1.2368 -1.5533 -0.9235
H -2.0547 -1.7541 -0.2171
O 1.1949 1.2146 -1.2561
C 0.1123 -0.3732 1.4353
H 1.2609 -0.8391 -1.5168
H 0.8456 1.2348 2.4618
O -0.8459 -2.3945 -1.6942
O 1.1134 2.4581 0.6032
N 0.6216 0.2546 2.5146
H 0.4729 0.0863 -2.8104
C 0.7017 1.5427 -0.0539

**NC(=O)[C@H]1C(=O)OC[C@@H]1C=O, C6H7NO4**

Rotational constants (GHz): 1.505, 1.041, 0.663

18
C6H7NO4
O 0.0533 1.3535 1.7175
O -0.4113 2.1634 -2.2876
C -0.3706 -0.2933 0.1039
C 0.1038 -1.7057 -0.2190
H 1.5184 0.4418 -0.5611
H -1.4122 -0.2212 -0.2279
O 0.7545 -1.9093 -1.2273
N -0.3013 -2.6609 0.6387
H 1.1933 2.5775 0.5357
C 0.4861 0.7973 -0.5387
C 0.0774 1.1098 -1.9563
H 0.0347 -3.5946 0.4865
C -0.3735 0.0922 1.5764
O -0.7079 -0.5914 2.5053
H -0.6594 -2.3889 1.5416
H -0.5410 2.5767 0.1580
H 0.2455 0.2960 -2.6768
C 0.3102 1.9569 0.4309

**CS/C=C/[C@H](O)C(=O)O, C5H8O3S**

Rotational constants (GHz): 3.045, 0.592, 0.537

17
C5H8O3S
H 0.6221 -0.6257 -2.3378
H 0.0670 1.9185 -1.7644
H -0.4613 -1.7230 -0.3713
C 0.2741 -0.1527 0.8319
C 0.0653 0.0110 -1.6419
C -1.3084 0.2299 -2.2469
O 0.7128 1.2452 -1.5163
H 1.1249 0.9946 3.3253
S 0.0318 -0.9300 2.3763
H 2.2885 -0.3107 2.9738
H -2.8065 -0.6812 -2.8813
O -1.7736 1.3217 -2.4496
H 1.1960 -0.4369 4.3642
C -0.0687 -0.7148 -0.3273
C 1.2929 -0.0795 3.3421
O -1.9407 -0.9161 -2.5237
H 0.6838 0.8498 0.8468

**S[SiH2]OCc1cccs1, C5H8OS2Si**

Rotational constants (GHz): 1.885, 0.625, 0.545

17
C5H8OS2Si
C 0.3720 1.9155 2.1336
S 0.1834 0.2241 2.3072
C 0.7542 -1.4415 0.1227
C 0.8366 2.2490 0.8933
H 1.2384 -2.1477 0.7940
H -0.8590 -1.7410 -3.3737
H 1.3166 -1.4092 -0.8122
S -0.9826 -0.5039 -2.8744
H -2.1392 0.0815 -0.3237
H 0.1344 2.5729 2.9526
O -0.5520 -1.9596 -0.1215
H 1.3830 1.1438 -0.9522
C 0.7287 -0.0663 0.7029
H -2.7827 -2.1298 -1.1236
C 1.0365 1.1077 0.0702
H 1.0250 3.2640 0.5811
Si -1.6931 -1.1595 -0.9761

**CC(C)[C@H]1CS[C@H]2[C@H]1CCCN2C(F)F, C11H19F2NS**

Rotational constants (GHz): 0.888, 0.369, 0.305

34
C11H19F2NS
C -1.8019 1.3348 -0.7948
F 3.0662 0.1956 -2.5209
F 2.2473 -1.2847 -3.8804
H 2.2329 -2.6329 -1.9137
H -1.9290 0.7269 3.1773
H 2.6046 -1.4803 -0.6263
H 1.3566 0.4654 -3.5146
H -0.2761 1.0954 3.6673
C -0.8801 0.6252 2.8914
H 1.3171 0.4880 -0.4258
C 0.5186 0.0869 -1.0619
N 1.0873 -0.8956 -1.9834
H 0.8289 -1.2129 1.3384
H -0.6341 -2.1914 1.2530
C -0.5475 -0.5989 -0.2084
H -2.2911 0.0883 0.8686
H -0.6421 -0.4363 2.8757
H 0.4289 1.2682 1.3268
C 1.7920 -1.9321 -1.2093
C -0.6434 1.2954 1.5390
C 1.8826 -0.3305 -2.9954
H 0.0932 -3.1890 -0.8710
H -2.5742 0.8043 -1.3490
H -2.1660 2.3295 -0.5581
C -1.0481 2.7627 1.6320
H 1.3886 -3.3828 0.3054
H -2.1251 2.8623 1.7837
S -0.3220 1.5009 -1.8480
H -1.1998 -1.1122 -0.9234
C 0.1103 -1.6675 0.6510
C -1.3833 0.5159 0.4297
H -0.5511 3.2304 2.4818
C 0.8299 -2.6476 -0.2747
H -0.7699 3.3187 0.7381

**C=C[C@H]1[C@](C#CO)(C#CN(C)O)[C@]1(NC#N)S(N)(=O)=O, C11H12N4O4S**

Rotational constants (GHz): 0.402, 0.248, 0.234

32
C11H12N4O4S
H 3.3211 0.5998 0.6505
N 0.0790 -1.7370 3.1264
O 2.0208 2.5222 -0.2013
N 0.8337 0.9281 -2.1586
C -0.6054 -0.4650 -0.5891
H -3.3355 2.6215 -0.8581
C -1.2359 0.9269 -0.7057
H 0.7934 -2.4728 -3.9509
N 2.1944 -0.8407 -3.2844
O 1.5190 -1.5966 3.2331
H -0.2208 -1.3024 5.1353
H -0.1868 0.1365 4.0750
C -0.6752 -1.3835 -1.6998
C -0.2675 -1.3569 1.8697
C -0.4886 -1.0337 0.7299
C -2.0690 1.2713 -1.8698
H -1.5323 1.3469 0.2460
C -0.5121 -0.9001 4.1707
S 1.2980 1.4615 0.4317
C -3.0842 2.1312 -1.7889
O -0.1005 -2.7680 -3.7053
H -1.8303 0.7836 -2.8055
H -1.5916 -0.9603 4.0599
H 1.8094 -2.5098 3.3161
C -0.4335 -2.0698 -2.6577
H 1.1311 1.8718 -2.3630
H 2.1574 -0.3038 1.5270
H -3.6873 2.3618 -2.6541
C 1.5908 -0.0252 -2.7177
N 2.3684 0.2786 0.7240
C 0.2596 0.7758 -0.8582
O 0.4803 1.7081 1.5728